Electron affinities of radicals, computed (isolated molecules, 298.15 K, ±3 kJ/mol)

radical	anion	electron affinity (kJ/mol)
CN(C1(C=CF)CC1)C1(C(C)(C)C)[N]CCC1(C#N)B(O)O	CN(C1(C=CF)CC1)C1(C(C)(C)C)[N-]CCC1(C#N)B(O)O	168
C[Si](C)(C)C(=O)[CH]C(N)=O	C[Si](C)(C)C(=O)[CH-]C(N)=O	288
CN(C1(C=CF)CC1)C1(C(C)(C)C)NCCC1(C#N)B([O])O	CN(C1(C=CF)CC1)C1(C(C)(C)C)NCCC1(C#N)B([O-])O	340